**Enthalpies of homolysis, calculated (gas phase, 298.15 K, some bonds left out, ±2 kJ/mol)**

**CN(C)CC(=N)OCc1ccco1**

bond	radicals formed	enthalpy of homolysis (kJ/mol)
C-N	methyl radical, [CH3] + C[N]CC(=N)OCc1ccco1	326.9
C-N	C[N]C + [CH2]C(=N)OCc1ccco1	311.3
C-C	[CH2]N(C)C + N=[C]OCc1ccco1	362.6
C-O	CN(C)C[C]=N + [O]Cc1ccco1	416.5
C-O	CN(C)CC(=N)[O] + [CH2]c1ccco1	277.1
C-C	[CH2]OC(=N)CN(C)C + [c]1ccco1	460.0
C-H	[CH2]N(C)CC(=N)OCc1ccco1 + hydrogen atom, [H]	389.5
C-H	CN(C)[CH]C(=N)OCc1ccco1 + hydrogen atom, [H]	366.7
N-H	CN(C)CC(=[N])OCc1ccco1 + hydrogen atom, [H]	416.4
C-H	CN(C)CC(=N)O[CH]c1ccco1 + hydrogen atom, [H]	369.1
C-H	CN(C)CC(=N)OCc1[c]cco1 + hydrogen atom, [H]	502.1
C-H	CN(C)CC(=N)OCc1c[c]co1 + hydrogen atom, [H]	501.8
C-H	CN(C)CC(=N)OCc1cc[c]o1 + hydrogen atom, [H]	498.7

**CC(=O)OC1CCN(OC(C)=O)CC1**

bond	radicals formed	enthalpy of homolysis (kJ/mol)
C-C	methyl radical, [CH3] + CC(=O)ON1CCC(O[C]=O)CC1	392.9
C-O	acetyl radical, C[C]=O + CC(=O)ON1CCC([O])CC1	422.5
C-O	CC([O])=O + CC(=O)ON1CC[CH]CC1	379.4
N-O	CC(=O)OC1CC[N]CC1 + CC([O])=O	230.7
C-O	CC(=O)OC1CCN([O])CC1 + acetyl radical, C[C]=O	279.4
C-C	CC(=O)OC1CCN(O[C]=O)CC1 + methyl radical, [CH3]	384.1
C-H	[CH2]C(=O)OC1CCN(OC(C)=O)CC1 + hydrogen atom, [H]	412.7
C-H	CC(=O)O[C]1CCN(OC(C)=O)CC1 + hydrogen atom, [H]	417.5
C-H	CC(=O)OC1[CH]CN(OC(C)=O)CC1 + hydrogen atom, [H]	426.5
C-H	CC(=O)OC1C[CH]N(OC(C)=O)CC1 + hydrogen atom, [H]	400.0
C-H	[CH2]C(=O)ON1CCC(OC(C)=O)CC1 + hydrogen atom, [H]	412.5

**COC(=O)C1CC(C(C)C)OC1=O**

bond	radicals formed	enthalpy of homolysis (kJ/mol)
C-O	methyl radical, [CH3] + CC(C)C1CC(C([O])=O)C(=O)O1	376.1
C-O	methoxy radical, C[O] + CC(C)C1CC([C]=O)C(=O)O1	425.8
C-C	CO[C]=O + CC(C)C1C[CH]C(=O)O1	362.6
C-C	COC(=O)C1C[CH]OC1=O + isopropyl radical, C[CH]C	372.5
C-C	C[CH]C1CC(C(=O)OC)C(=O)O1 + methyl radical, [CH3]	375.3
C-H	[CH2]OC(=O)C1CC(C(C)C)OC1=O + hydrogen atom, [H]	418.5
C-H	COC(=O)[C]1CC(C(C)C)OC1=O + hydrogen atom, [H]	387.9
C-H	COC(=O)C1[CH]C(C(C)C)OC1=O + hydrogen atom, [H]	422.1
C-H	COC(=O)C1C[C](C(C)C)OC1=O + hydrogen atom, [H]	405.1
C-H	COC(=O)C1CC([C](C)C)OC1=O + hydrogen atom, [H]	410.5
C-H	[CH2]C(C)C1CC(C(=O)OC)C(=O)O1 + hydrogen atom, [H]	427.2

**Cc1n[nH]nc1C(C)(CF)CS(N)(=O)=O**

bond	radicals formed	enthalpy of homolysis (kJ/mol)
C-C	methyl radical, [CH3] + CC(CF)(CS(N)(=O)=O)c1[c]n[nH]n1	468.9
C-C	Cc1[c]n[nH]n1 + C[C](CF)CS(N)(=O)=O	441.3
C-C	Cc1n[nH]nc1[C](CF)CS(N)(=O)=O + methyl radical, [CH3]	320.4
C-C	C[C](CS(N)(=O)=O)c1n[nH]nc1C + [CH2]F	326.2
C-F	[CH2]C(C)(CS(N)(=O)=O)c1n[nH]nc1C + fluorine atom, [F]	472.9
C-C	C[C](CF)c1n[nH]nc1C + [CH2]S(N)(=O)=O	334.5
C-S	[CH2]C(C)(CF)c1n[nH]nc1C + N[S](=O)=O	310.8
N-S	Cc1n[nH]nc1C(C)(CF)C[S](=O)=O + amino radical, [NH2]	324.0
C-H	[CH2]c1n[nH]nc1C(C)(CF)CS(N)(=O)=O + hydrogen atom, [H]	393.1
N-H	CC1=N[N]N=C1C(C)(CF)CS(N)(=O)=O + hydrogen atom, [H]	439.6
C-H	[CH2]C(CF)(CS(N)(=O)=O)c1n[nH]nc1C + hydrogen atom, [H]	431.5
C-H	Cc1n[nH]nc1C(C)([CH]F)CS(N)(=O)=O + hydrogen atom, [H]	423.4
C-H	Cc1n[nH]nc1C(C)([CH]S(N)(=O)=O)CF + hydrogen atom, [H]	417.4
N-H	Cc1n[nH]nc1C(C)(CF)CS([NH])(=O)=O + hydrogen atom, [H]	445.3

**COC(=O)BCCC(C)=O**

bond	radicals formed	enthalpy of homolysis (kJ/mol)
C-O	methoxy radical, C[O] + CC(=O)CCB[C]=O	299.0
C-B	CO[C]=O + [BH]CCC(C)=O	420.5
C-B	[BH]C(=O)OC + [CH2]CC(C)=O	424.4
C-C	[CH2]BC(=O)OC + [CH2]C(C)=O	315.1
C-C	[CH2]CBC(=O)OC + acetyl radical, C[C]=O	346.9
C-C	COC(=O)BCC[C]=O + methyl radical, [CH3]	353.4
C-H	[CH2]OC(=O)BCCC(C)=O + hydrogen atom, [H]	416.0
B-H	COC(=O)[B]CCC(C)=O + hydrogen atom, [H]	425.7
C-H	COC(=O)B[CH]CC(C)=O + hydrogen atom, [H]	378.2
C-H	COC(=O)BC[CH]C(C)=O + hydrogen atom, [H]	369.2

**CC(=O)Oc1ccc(C(F)(F)F)[nH]1**

bond	radicals formed	enthalpy of homolysis (kJ/mol)
C-C	methyl radical, [CH3] + O=[C]Oc1ccc(C(F)(F)F)[nH]1	404.3
C-O	acetyl radical, C[C]=O + [O]c1ccc(C(F)(F)F)[nH]1	256.9
C-O	CC([O])=O + FC(F)(F)c1cc[c][nH]1	445.8
C-C	CC(=O)Oc1cc[c][nH]1 + F[C](F)F	492.9
C-F	CC(=O)Oc1ccc([C](F)F)[nH]1 + fluorine atom, [F]	500.3
C-H	[CH2]C(=O)Oc1ccc(C(F)(F)F)[nH]1 + hydrogen atom, [H]	410.4
C-H	CC(=O)Oc1[c]cc(C(F)(F)F)[nH]1 + hydrogen atom, [H]	508.2
C-H	CC(=O)Oc1c[c]c(C(F)(F)F)[nH]1 + hydrogen atom, [H]	505.0
N-H	CC(=O)OC1=CC=C(C(F)(F)F)[N]1 + hydrogen atom, [H]	379.2